Computed heats of reaction (isolated molecules, 298.15 K, from a machine-learned potential, ±3 kJ/mol)

reaction: type; ΔH (kJ/mol)
- CC(O)CNS(=O)(=O)CC#N → CC(=O)CNS(=O)(=O)CC#N + [H][H] (hydrogen): reverse of the hydrogenation of the C=O bond; 61
- CC(=O)CNS(=O)(=O)C(Cl)C#N + Cl (hydrogen chloride) → CC(=O)CNS(=O)(=O)CC#N + ClCl (chlorine): reverse of the chlorination of a saturated carbon; 83
- CC(O)(C#N)CNS(=O)(=O)CC(=O)O → CC(=O)CNS(=O)(=O)CC(=O)O + C#N (hydrogen cyanide): reverse of the addition of hydrogen cyanide to the carbonyl group; 41
- CC(=O)CNS(=O)(=O)C(Cl)C(=O)O + Cl (hydrogen chloride) → CC(=O)CNS(=O)(=O)CC(=O)O + ClCl (chlorine): reverse of the chlorination of a saturated carbon; 86
- O=C(CCl)CNS(=O)(=O)CC(F)(F)F + Cl (hydrogen chloride) → CC(=O)CNS(=O)(=O)CC(F)(F)F + ClCl (chlorine): reverse of the chlorination of a saturated carbon; 99
- CC(O)CNS(=O)(=O)CC(F)(F)F → CC(=O)CNS(=O)(=O)CC(F)(F)F + [H][H] (hydrogen): reverse of the hydrogenation of the C=O bond; 63
- COC(O)CS(=O)(=O)NCC(C)=O → CC(=O)CNS(=O)(=O)CC=O + CO (methanol): reverse of the addition of methanol to the carbonyl group; 52
- CC(=O)CNS(=O)(=O)CC(=O)O + O (water) → CC(=O)CNS(=O)(=O)CC=O + OO (hydrogen peroxide): reverse of the oxidation of the C(=O)-H group with hydrogen peroxide; 369
- CN=C(C)CNS(=O)(=O)CCN + O (water) → CC(=O)CNS(=O)(=O)CCN + CN (methylamine): reverse of the imine formation with methylamine; -9
- CCS(=O)(=O)NCC(C)=O + CN (methylamine) → CC(=O)CNS(=O)(=O)CCN + C (methane): reverse of the exchange of groups with methane; -31
- CC(=O)CNS(=O)(=O)CC(O)Cl + Cl (hydrogen chloride) → CC(=O)CNS(=O)(=O)CCO + ClCl (chlorine): reverse of the chlorination of a saturated carbon; 131
- O=C(CCl)CNS(=O)(=O)CCO + Cl (hydrogen chloride) → CC(=O)CNS(=O)(=O)CCO + ClCl (chlorine): reverse of the chlorination of a saturated carbon; 99
- CC(=O)CNS(=O)(=O)CCc1cccc(Cl)c1 + Cl (hydrogen chloride) → CC(=O)CNS(=O)(=O)CCc1ccccc1 + ClCl (chlorine): reverse of the chlorination of the aromatic ring; 123
- COC(C)(O)CNS(=O)(=O)CCc1ccccc1 → CC(=O)CNS(=O)(=O)CCc1ccccc1 + CO (methanol): reverse of the addition of methanol to the carbonyl group; 34
- CC(C)=O (acetone) + CNS(=O)(=O)CCl → CC(=O)CNS(=O)(=O)CCl + C (methane): reverse of the exchange of groups with methane; -18
- CN=C(C)CNS(=O)(=O)CCl + O (water) → CC(=O)CNS(=O)(=O)CCl + CN (methylamine): reverse of the imine formation with methylamine; 9
- CC(CNS(=O)(=O)CF)=NO + O (water) → CC(=O)CNS(=O)(=O)CF + NO (hydroxylamine): reverse of the oxime formation; 37
- CC(=O)CNS(=O)(=O)C(F)Cl + Cl (hydrogen chloride) → CC(=O)CNS(=O)(=O)CF + ClCl (chlorine): reverse of the chlorination of a saturated carbon; 109
- CC(O)CNS(=O)(=O)CO → CC(=O)CNS(=O)(=O)CO + [H][H] (hydrogen): reverse of the hydrogenation of the C=O bond; 58
- O=C(CCl)CNS(=O)(=O)CO + Cl (hydrogen chloride) → CC(=O)CNS(=O)(=O)CO + ClCl (chlorine): reverse of the chlorination of a saturated carbon; 93
- CC(CNS(=O)(=O)CS(C)(=O)=O)=NO + O (water) → CC(=O)CNS(=O)(=O)CS(C)(=O)=O + NO (hydroxylamine): reverse of the oxime formation; 42
- CC(O)(O)CNS(=O)(=O)CS(C)(=O)=O → CC(=O)CNS(=O)(=O)CS(C)(=O)=O + O (water): reverse of the hydration of the carbonyl group; 29
- CC(O)(O)CNS(C)(=O)=O → CC(=O)CNS(C)(=O)=O + O (water): reverse of the hydration of the carbonyl group; 35
- CC(=O)CNS(=O)(=O)CCl + Cl (hydrogen chloride) → CC(=O)CNS(C)(=O)=O + ClCl (chlorine): reverse of the chlorination of a saturated carbon; 100